## Computed reaction enthalpies from bond strengths (gas phase, 298.15 K, bond dissociation enthalpies in kJ/mol, ±1.9 kJ/mol)

CC1CCCS1 + OO -> O + OCC1CCCS1: ΔH -264.8 kJ/mol
  broken: H-C in CC1CCCS1 421.2, O-O in OO 209.5
  formed: H-O in O 496.4, C-O in OCC1CCCS1 399.1